# Enthalpies of isomers of C11H13F2N3O2S2 (calculated, gas phase, 298.15 K, from a machine-learned potential, ±0.3 kcal/mol)

{"isomer": "CC(=O)NC(F)(F)c1cnccc1S[C@@]1(NO)C[C@H]1S", "delta_h_relative_to_the_lowest_isomer_listed_kcal_per_mol": 0.0}
{"isomer": "CC(=O)NC(F)(F)c1cnccc1S[C@@]1(NO)C[C@@H]1S", "delta_h_relative_to_the_lowest_isomer_listed_kcal_per_mol": 1.1}